Geometry and vibrations (computed, isolated molecules, Å, at the energy minimum)

**O=[N+]([O-])c1ccc([C@@H]2C[C@H]2Cl)cc1, C9H8ClNO2**

Frequencies (harmonic, cm-1): 38, 52, 67, 128, 148, 232, 242, 314, 356, 390, 418, 451, 516, 531, 632, 645, 692, 714, 767, 778, 847, 860, 868, 905, 926, 971, 984, 994, 1021, 1034, 1070, 1102, 1121, 1131, 1137, 1204, 1214, 1247, 1296, 1329, 1346, 1386, 1407, 1452, 1491, 1541, 1584, 1652, 1654, 3148, 3182, 3185, 3191, 3196, 3234, 3235, 3246
Zero-point energy: 410 kJ/mol
Entropy at 298.15 K (vibrations below 60 cm^-1 counted as 60): 444.4 J/(mol K)
Rotational constants (GHz): 2.438, 0.265, 0.254

21
O=[N+]([O-])c1ccc([C@@H]2C[C@H]2Cl)cc1
H -1.339 2.264 1.407
C 0.866 2.341 1.484
C -0.487 0.544 -0.635
C 0.151 0.056 0.509
H -0.632 2.268 3.093
H 0.884 0.416 2.521
C -0.725 -0.279 -1.725
H 1.039 -1.672 1.419
C -0.486 2.075 2.042
C 0.424 0.918 1.681
O -1.140 -1.999 -3.774
N -0.567 -2.480 -2.807
Cl 2.107 2.988 2.534
H -1.216 0.085 -2.614
C 0.545 -1.283 0.538
H -0.807 1.576 -0.685
H 0.613 -3.159 -0.530
O -0.186 -3.638 -2.729
H 0.959 2.705 0.472
C 0.314 -2.123 -0.542
C -0.319 -1.603 -1.659

**O=[N+]([O-])c1ccc([C@@H]2C[C@@H]2OC(F)(F)F)cc1, C10H8F3NO3**

Frequencies (harmonic, cm-1): 27, 36, 39, 64, 86, 124, 158, 193, 247, 283, 328, 357, 395, 418, 437, 457, 498, 531, 559, 601, 622, 639, 664, 695, 715, 760, 779, 804, 838, 846, 869, 874, 924, 978, 984, 994, 1034, 1040, 1071, 1079, 1130, 1136, 1137, 1178, 1204, 1207, 1213, 1255, 1272, 1312, 1331, 1347, 1387, 1402, 1420, 1453, 1502, 1543, 1584, 1652, 1654, 3158, 3170, 3188, 3192, 3211, 3235, 3236, 3254
Zero-point energy: 461 kJ/mol
Entropy at 298.15 K (vibrations below 60 cm^-1 counted as 60): 504.3 J/(mol K)
Rotational constants (GHz): 0.897, 0.254, 0.230

25
O=[N+]([O-])c1ccc([C@@H]2C[C@@H]2OC(F)(F)F)cc1
C -2.128 1.426 0.041
C -1.434 0.574 -0.999
C 2.153 -0.108 0.050
O 3.525 -3.359 -0.309
C -0.137 -0.092 -0.737
H -2.230 2.459 -1.907
O 4.428 -1.529 0.419
C 0.964 0.568 -0.185
C -0.018 -1.449 -1.049
H 0.901 1.613 0.077
H -0.864 -1.971 -1.475
C 2.233 -1.452 -0.276
O -1.458 1.708 1.248
C -1.554 2.075 -1.159
N 3.490 -2.167 -0.037
H -3.200 1.341 0.149
F -3.051 0.941 2.598
F -1.492 -0.398 1.988
H 1.264 -3.186 -1.064
C 1.163 -2.140 -0.823
H -2.113 -0.017 -1.598
C -1.757 0.879 2.266
H 3.010 0.390 0.476
H -0.655 2.652 -1.005
F -1.040 1.242 3.310

**O=[N+]([O-])c1ccc([C@@H]2C[C@@H]2[N+](=O)[O-])cc1, C9H8N2O4**

Frequencies (harmonic, cm-1): 26, 41, 56, 60, 118, 140, 232, 261, 304, 317, 414, 419, 433, 508, 518, 542, 615, 640, 667, 702, 749, 767, 792, 841, 851, 863, 872, 878, 960, 974, 986, 997, 1035, 1083, 1091, 1123, 1130, 1133, 1137, 1190, 1197, 1247, 1319, 1341, 1352, 1386, 1407, 1414, 1437, 1481, 1540, 1586, 1608, 1652, 1655, 3158, 3159, 3187, 3197, 3236, 3236, 3245, 3258
Zero-point energy: 441 kJ/mol
Entropy at 298.15 K (vibrations below 60 cm^-1 counted as 60): 471.2 J/(mol K)
Rotational constants (GHz): 1.416, 0.326, 0.300

23
O=[N+]([O-])c1ccc([C@@H]2C[C@@H]2[N+](=O)[O-])cc1
C -2.055 0.991 1.510
H -0.837 1.434 -1.383
H 0.475 0.220 -3.116
H 1.386 -0.559 1.684
C -1.053 0.628 2.556
C 1.646 -0.819 -1.660
H 2.701 -1.760 -0.059
N 2.418 -1.535 -2.685
C -0.059 0.743 -1.090
C -0.584 1.271 1.289
N -2.652 -0.086 0.716
O 2.137 -1.324 -3.855
C 1.926 -1.058 -0.325
C 0.194 0.519 0.264
C 1.189 -0.382 0.636
O 3.295 -2.295 -2.302
C 0.663 0.071 -2.065
H -2.747 1.807 1.625
H -0.353 2.327 1.343
H -1.065 1.209 3.465
H -0.867 -0.430 2.660
O -3.626 0.220 0.043
O -2.133 -1.190 0.748